Conformers (computed, gas phase, atoms numbered as in the SMILES, hydrogens last, ±0.1 kcal/mol)

NC(=O)[C@H](O)/C=C/S

conformer,shape,ΔE (kcal/mol)
1,H9-N1-C2-O3 4°; N1-C2-C4-O5 172°; C2-C4-O5-H12 10°; C2-C4-C6-C7 -115°; C6-C7-S8-H15 0°; hydrogen bond O5-H···O3 1.97 Å,0.00
2,H9-N1-C2-O3 6°; N1-C2-C4-O5 171°; C2-C4-O5-H12 11°; C2-C4-C6-C7 -111°; C6-C7-S8-H15 159°; hydrogen bond O5-H···O3 1.97 Å,0.25
3,H9-N1-C2-O3 176°; N1-C2-C4-O5 -172°; C2-C4-O5-H12 -5°; C2-C4-C6-C7 115°; C6-C7-S8-H15 -175°; hydrogen bond O5-H···O3 1.95 Å,1.34
4,H9-N1-C2-O3 -174°; N1-C2-C4-O5 -172°; C2-C4-O5-H12 -7°; C2-C4-C6-C7 116°; C6-C7-S8-H15 2°; hydrogen bond O5-H···O3 1.95 Å,1.39

NC(=O)[C@H](O)/C=C\S

conformer,shape,ΔE (kcal/mol)
1,H9-N1-C2-O3 3°; N1-C2-C4-O5 -177°; C2-C4-O5-H12 1°; C2-C4-C6-C7 -96°; C6-C7-S8-H15 180°; hydrogen bond O5-H···O3 1.94 Å,0.00
2,H9-N1-C2-O3 171°; N1-C2-C4-O5 179°; C2-C4-O5-H12 5°; C2-C4-C6-C7 -91°; C6-C7-S8-H15 -14°; hydrogen bond O5-H···O3 1.94 Å,0.81
3,H9-N1-C2-O3 -2°; N1-C2-C4-O5 20°; C2-C4-O5-H12 83°; C2-C4-C6-C7 -82°; C6-C7-S8-H15 29°,1.41
4,H9-N1-C2-O3 162°; N1-C2-C4-O5 164°; C2-C4-O5-H12 25°; C2-C4-C6-C7 62°; C6-C7-S8-H15 18°; hydrogen bond O5-H···O3 2.01 Å,1.48
5,H9-N1-C2-O3 3°; N1-C2-C4-O5 -11°; C2-C4-O5-H12 -95°; C2-C4-C6-C7 -176°; C6-C7-S8-H15 -11°,2.06

NC(=O)[C@H](O)/C=C/[N+](=O)[O-]

conformer,shape,ΔE (kcal/mol)
1,H11-N1-C2-O3 -178°; N1-C2-C4-O5 -176°; C2-C4-O5-H14 -1°; C2-C4-C6-C7 117°; C6-C7-N8-O9 179°; hydrogen bond O5-H···O3 1.94 Å,0.00
2,H11-N1-C2-O3 -5°; N1-C2-C4-O5 11°; C2-C4-O5-H14 86°; C2-C4-C6-C7 128°; C6-C7-N8-O9 -1°,1.09
3,H11-N1-C2-O3 -3°; N1-C2-C4-O5 -163°; C2-C4-O5-H14 -19°; C2-C4-C6-C7 0°; C6-C7-N8-O9 -179°; hydrogen bond O5-H···O3 2.01 Å,2.39
4,H11-N1-C2-O3 -174°; N1-C2-C4-O5 13°; C2-C4-O5-H14 83°; C2-C4-C6-C7 -29°; C6-C7-N8-O9 -179°,2.42
5,H11-N1-C2-O3 7°; N1-C2-C4-O5 -3°; C2-C4-O5-H14 -87°; C2-C4-C6-C7 -7°; C6-C7-N8-O9 -178°,2.60

NC(=O)[C@H](O)/C=C\[N+](=O)[O-]

conformer,shape,ΔE (kcal/mol)
1,H11-N1-C2-O3 -3°; N1-C2-C4-O5 -172°; C2-C4-O5-H14 -5°; C2-C4-C6-C7 -98°; C6-C7-N8-O9 21°; hydrogen bond N1-H···O9 2.03 Å; hydrogen bond O5-H···O3 1.93 Å,0.00
2,H11-N1-C2-O3 -4°; N1-C2-C4-O5 -20°; C2-C4-O5-H14 166°; C2-C4-C6-C7 -176°; C6-C7-N8-O9 -3°; hydrogen bond O5-H···O9 1.95 Å,1.86
3,H11-N1-C2-O3 -7°; N1-C2-C4-O5 -26°; C2-C4-O5-H14 -68°; C2-C4-C6-C7 59°; C6-C7-N8-O9 -161°; hydrogen bond O5-H···O10 1.97 Å,4.20

NC(=O)[C@H](O)/C=C/c1ccc([N+](=O)[O-])cc1

conformer,shape,ΔE (kcal/mol)
1,H17-N1-C2-O3 4°; N1-C2-C4-O5 172°; C2-C4-O5-H20 10°; C2-C4-C6-C7 -112°; C6-C7-C8-C9 -11°; hydrogen bond O5-H···O3 1.97 Å,0.00
2,H17-N1-C2-O3 -172°; N1-C2-C4-O5 -171°; C2-C4-O5-H20 -7°; C2-C4-C6-C7 117°; C6-C7-C8-C9 -164°; hydrogen bond O5-H···O3 1.96 Å,0.85
3,H17-N1-C2-O3 -4°; N1-C2-C4-O5 -171°; C2-C4-O5-H20 -8°; C2-C4-C6-C7 115°; C6-C7-C8-C9 168°; hydrogen bond O5-H···O3 1.96 Å,0.91
4,H17-N1-C2-O3 6°; N1-C2-C4-O5 -7°; C2-C4-O5-H20 -84°; C2-C4-C6-C7 147°; C6-C7-C8-C9 -161°,1.33
5,H17-N1-C2-O3 -172°; N1-C2-C4-O5 10°; C2-C4-O5-H20 86°; C2-C4-C6-C7 128°; C6-C7-C8-C9 -12°,1.33

NC(=O)[C@H](O)/C=C\c1ccc([N+](=O)[O-])cc1

conformer,shape,ΔE (kcal/mol)
1,H17-N1-C2-O3 174°; N1-C2-C4-O5 12°; C2-C4-O5-H20 -177°; C2-C4-C6-C7 -108°; C6-C7-C8-C9 -139°,0.00
2,H17-N1-C2-O3 177°; N1-C2-C4-O5 175°; C2-C4-O5-H20 6°; C2-C4-C6-C7 -141°; C6-C7-C8-C9 143°; hydrogen bond O5-H···O3 1.96 Å,0.31
3,H17-N1-C2-O3 -180°; N1-C2-C4-O5 18°; C2-C4-O5-H20 83°; C2-C4-C6-C7 -105°; C6-C7-C8-C9 -140°,1.25